Conformers (computed, gas phase, atoms numbered as in the SMILES, hydrogens last, machine-learned potential, ±0.4 kJ/mol)

CC(=O)COc1ccnnc1:

conformer	shape	energy above the lowest (kJ/mol)
1	C1-C2-C4-O5 31°; C2-C4-O5-C6 72°; C4-O5-C6-C7 -1°	0.00
2	C1-C2-C4-O5 4°; C2-C4-O5-C6 -178°; C4-O5-C6-C7 0°	1.72
3	C1-C2-C4-O5 24°; C2-C4-O5-C6 74°; C4-O5-C6-C7 178°	3.73
4	C1-C2-C4-O5 -4°; C2-C4-O5-C6 179°; C4-O5-C6-C7 -179°	4.52
5	C1-C2-C4-O5 175°; C2-C4-O5-C6 76°; C4-O5-C6-C7 -2°	5.40

CC(=O)COc1ncncc1CCO:

conformer	shape	energy above the lowest (kJ/mol)
1	C1-C2-C4-O5 -170°; C2-C4-O5-C6 70°; C4-O5-C6-N7 8°; C10-C11-C12-C13 100°; C11-C12-C13-O14 -64°	0.00
2	C1-C2-C4-O5 168°; C2-C4-O5-C6 -69°; C4-O5-C6-N7 -7°; C10-C11-C12-C13 -97°; C11-C12-C13-O14 66°	2.46
3	C1-C2-C4-O5 14°; C2-C4-O5-C6 75°; C4-O5-C6-N7 -3°; C10-C11-C12-C13 99°; C11-C12-C13-O14 -66°	3.36
4	C1-C2-C4-O5 15°; C2-C4-O5-C6 75°; C4-O5-C6-N7 -3°; C10-C11-C12-C13 101°; C11-C12-C13-O14 179°	4.85

CC(=O)COc1nnc(Br)s1:

conformer	shape	energy above the lowest (kJ/mol)
1	C1-C2-C4-O5 -169°; C2-C4-O5-C6 70°; C4-O5-C6-N7 9°	0.00
2	C1-C2-C4-O5 6°; C2-C4-O5-C6 80°; C4-O5-C6-N7 -5°	1.86
3	C1-C2-C4-O5 10°; C2-C4-O5-C6 -176°; C4-O5-C6-N7 0°	4.43
4	C1-C2-C4-O5 -180°; C2-C4-O5-C6 180°; C4-O5-C6-N7 0°	7.59